Computed geometry and vibrations (gas phase, Å, at the energy minimum)

CN(C(F)F)[C@@H]1C[C@@H](N)NC[C@H]1CCO, C9H19F2N3O

Harmonic vibrations (cm^-1): 36, 63, 70, 80, 111, 144, 155, 178, 194, 196, 244, 278, 291, 297, 328, 364, 394, 404, 427, 457, 493, 510, 533, 546, 591, 662, 714, 802, 808, 817, 848, 889, 910, 939, 961, 1000, 1015, 1026, 1050, 1067, 1087, 1096, 1107, 1118, 1132, 1153, 1158, 1177, 1192, 1210, 1232, 1238, 1248, 1282, 1297, 1320, 1334, 1345, 1362, 1372, 1388, 1392, 1408, 1417, 1423, 1424, 1438, 1455, 1476, 1482, 1486, 1500, 1504, 1514, 1519, 1527, 1661, 2922, 3006, 3016, 3023, 3028, 3049, 3059, 3066, 3072, 3077, 3089, 3101, 3116, 3146, 3172, 3506, 3528, 3594, 3816
Zero-point energy: 186.9 kcal/mol
Entropy at 298.15 K (vibrations below 60 cm^-1 counted as 60): 523.0 J/(mol K)
Rotational constants (GHz): 0.720, 0.489, 0.347

34
C9H19F2N3O
H -2.8159 0.0895 1.8971
F -2.4852 0.4170 -2.2212
C -1.3027 -0.7282 2.8172
H -2.2089 -0.6091 -0.5257
H 2.2577 -0.4791 1.0756
H -0.5624 1.0715 1.9456
H 0.6683 0.0947 2.7320
C -1.0659 2.4813 -1.0947
H -0.5804 -1.3642 0.5044
N 2.9582 0.0761 -1.5726
N 1.8170 -1.8684 -0.4961
N -1.1472 1.1626 -0.4813
H -2.0498 2.9424 -1.0827
H -0.3893 3.0983 -0.5067
C -2.2644 0.4203 -0.8618
H -0.2091 -0.9792 -1.9803
C -0.2165 0.0458 2.0904
H -0.9937 -1.7622 2.9724
H 1.5259 -2.0066 1.5545
C 0.1263 0.4403 -0.4063
F -3.3960 0.9842 -0.3412
H 0.8577 1.2175 -0.1562
O -2.5041 -0.8040 2.0640
H -0.7099 2.4489 -2.1274
C 1.5154 -1.2390 0.7797
H 0.5772 0.5041 -2.5263
C 0.5375 -0.2277 -1.7207
H -1.4907 -0.2862 3.7994
H 3.8636 -0.3744 -1.5852
C 1.8901 -0.9213 -1.6069
H 2.6782 -2.3956 -0.4347
C 0.1419 -0.5776 0.7370
H 2.9198 0.6392 -0.7336
H 2.0573 -1.5108 -2.5080

O=S(=O)(Nc1ccccc1)[C@@H]1CCC[C@@H]2CCCCC[C@H]21, C17H25NO2S

Harmonic vibrations (cm^-1): 20, 27, 39, 51, 105, 117, 128, 164, 176, 192, 226, 261, 266, 285, 292, 312, 323, 332, 350, 375, 394, 412, 449, 471, 500, 516, 526, 537, 542, 559, 607, 624, 645, 706, 752, 753, 766, 784, 836, 844, 847, 856, 873, 892, 910, 914, 925, 967, 976, 981, 986, 990, 1005, 1017, 1023, 1046, 1052, 1072, 1095, 1100, 1107, 1110, 1127, 1131, 1156, 1162, 1173, 1179, 1192, 1203, 1224, 1236, 1243, 1250, 1265, 1279, 1302, 1308, 1312, 1315, 1328, 1348, 1348, 1361, 1373, 1378, 1384, 1385, 1391, 1395, 1398, 1399, 1405, 1415, 1439, 1485, 1490, 1493, 1495, 1496, 1507, 1510, 1511, 1514, 1534, 1640, 1652, 2971, 3005, 3012, 3018, 3023, 3024, 3026, 3031, 3032, 3036, 3045, 3058, 3062, 3070, 3075, 3080, 3083, 3105, 3139, 3167, 3189, 3198, 3211, 3230, 3584
Zero-point energy: 252.5 kcal/mol
Entropy at 298.15 K (vibrations below 60 cm^-1 counted as 60): 582.8 J/(mol K)
Rotational constants (GHz): 0.536, 0.172, 0.157

46
C17H25NO2S
H -3.2129 -1.9396 1.1702
C 0.0036 -1.9714 0.8418
H 1.6367 2.3503 -3.8640
C 0.5722 -0.4621 -1.6181
H 0.1393 -3.8629 1.7871
O -1.5149 2.3911 0.0085
C -0.1767 0.1662 -0.4414
H 1.9995 -2.0215 -1.9989
H 0.5246 0.6749 0.2277
C 1.8593 2.8528 -2.9308
H -3.8062 -0.7266 2.2659
H -0.4550 1.8739 -3.0898
C -1.0472 -2.6526 3.0976
H -2.3793 0.5667 1.0764
C -2.9101 -1.2835 1.9898
H 1.1485 0.2947 -2.1482
C 0.7523 -2.5996 -0.3315
C 3.0993 3.4474 -2.7387
H 3.8367 3.4051 -3.5275
H -0.9431 -3.4941 3.7842
C -0.9841 -0.8953 0.3457
H 2.6376 4.6291 0.3943
H 1.4419 -3.3572 0.0452
S -1.2449 1.4798 -1.0564
N -0.3658 2.3054 -2.1815
H -1.4568 -3.5397 1.1580
H 0.7434 -1.4624 1.4756
C -0.6194 -3.0824 1.6944
C -1.8578 -0.3044 1.4602
C 3.3923 4.0828 -1.5375
H 4.3588 4.5396 -1.3836
C 1.1738 3.5527 -0.7255
H -1.2242 0.0640 2.2735
C 2.4258 4.1285 -0.5397
C -2.4766 -2.1219 3.1899
C 0.8920 2.9023 -1.9264
C 1.5073 -1.5621 -1.1406
H -0.1632 -0.8760 -2.3142
H -1.6580 -1.3671 -0.3798
O -2.3048 0.8805 -1.8044
H 0.0323 -3.1175 -0.9743
H -2.5732 -1.5289 4.1017
H -0.3460 -1.8919 3.4496
H 2.2937 -1.1205 -0.5218
H -3.1688 -2.9602 3.2953
H 0.4183 3.6139 0.0419

O=S(=O)(Nc1ccccc1)[C@@H]1CCC[C@H]2CCCCC[C@@H]21, C17H25NO2S

Harmonic vibrations (cm^-1): 15, 33, 39, 75, 92, 130, 142, 159, 172, 211, 241, 256, 273, 280, 303, 315, 328, 332, 352, 379, 395, 413, 456, 487, 508, 514, 524, 538, 552, 580, 623, 627, 683, 707, 708, 755, 765, 773, 831, 842, 848, 850, 874, 879, 892, 912, 926, 960, 968, 980, 986, 998, 1006, 1017, 1024, 1047, 1051, 1073, 1078, 1089, 1106, 1114, 1134, 1138, 1154, 1160, 1173, 1183, 1200, 1204, 1229, 1231, 1244, 1250, 1265, 1293, 1304, 1305, 1306, 1322, 1334, 1347, 1348, 1354, 1370, 1376, 1383, 1389, 1393, 1395, 1401, 1402, 1406, 1415, 1436, 1484, 1487, 1492, 1493, 1496, 1504, 1509, 1510, 1513, 1534, 1640, 1652, 2963, 2999, 3008, 3023, 3027, 3027, 3034, 3040, 3040, 3043, 3046, 3057, 3061, 3070, 3074, 3082, 3084, 3090, 3099, 3168, 3188, 3197, 3211, 3226, 3584
Zero-point energy: 252.6 kcal/mol
Entropy at 298.15 K (vibrations below 60 cm^-1 counted as 60): 578.1 J/(mol K)
Rotational constants (GHz): 0.584, 0.175, 0.160

46
C17H25NO2S
H -1.9406 0.2875 1.4158
H -2.4421 -2.9728 -0.3970
H 0.2114 -2.0317 -3.4655
C -1.1321 -1.5127 -1.2811
H 0.9069 2.2624 5.7702
H 1.8410 4.2848 4.6800
C -1.7485 -1.7226 -2.6664
C -0.5386 0.8805 -3.3845
C 1.8527 3.3346 4.1666
H 0.3782 -0.2384 -4.9774
H -2.5707 -1.0154 -2.8222
H 1.5819 -1.1511 2.7732
H -0.2585 -2.1677 -1.2110
C 1.3380 0.9818 4.1123
C -2.1353 -1.9423 -0.2085
H -0.7659 -2.5255 1.3379
C -0.7475 -1.6470 -3.8207
C -0.6716 -0.0702 -1.0160
H -3.0351 -1.3230 -0.3052
N 1.9132 -0.3850 2.2055
H 1.0809 -0.0746 -2.3041
C 2.3972 3.2317 2.8913
C 1.3302 2.2009 4.7777
H -2.2034 -2.7157 -2.6603
C -0.0950 0.0924 0.4098
H -0.0960 1.7612 -3.8522
H -0.6735 -0.2956 2.4658
H -1.5631 1.1631 -3.1282
C 1.8889 0.8832 2.8349
H 0.9200 0.1016 4.5849
C -0.5565 -0.2505 -4.4131
H -1.0607 -2.3193 -4.6209
H -1.3520 -0.0507 -5.1345
H 2.8170 4.1045 2.4115
H -2.3550 -2.0665 1.9347
C 2.4313 2.0131 2.2234
O 1.4840 -2.0562 0.4916
H 0.6287 1.4839 -1.6830
C -1.5835 -1.8165 1.2048
H 2.8783 1.9291 1.2449
H -1.5847 0.5421 -0.9821
O 2.4523 0.1311 -0.1661
C -1.0901 -0.3987 1.4634
C 0.2183 0.5596 -2.0942
H 0.1121 1.1538 0.5761
S 1.5377 -0.6333 0.6176

Cc1ccc(CO[SiH2]CC#N)cc1, C10H13NOSi

Harmonic vibrations (cm^-1): 32, 36, 43, 59, 75, 127, 146, 164, 224, 278, 287, 369, 373, 393, 414, 459, 473, 566, 584, 649, 656, 720, 748, 767, 782, 816, 834, 857, 861, 930, 960, 965, 966, 991, 991, 1024, 1041, 1066, 1119, 1133, 1180, 1200, 1203, 1237, 1250, 1270, 1330, 1350, 1402, 1419, 1439, 1445, 1496, 1503, 1518, 1555, 1623, 1664, 2234, 2287, 2294, 3039, 3041, 3045, 3101, 3104, 3109, 3131, 3167, 3176, 3184, 3192
Zero-point energy: 128.9 kcal/mol
Entropy at 298.15 K (vibrations below 60 cm^-1 counted as 60): 496.3 J/(mol K)
Rotational constants (GHz): 1.008, 0.551, 0.445

26
C10H13NOSi
H 3.9842 -1.3260 0.9721
H -0.8107 3.1291 -0.3705
C 2.0464 -0.6764 0.3165
C -0.9385 2.1105 0.0027
C 3.4871 -0.4107 0.6488
C -0.6535 -1.1887 -0.2895
C 1.0940 -0.8002 1.3324
H 1.3968 -0.6784 2.3641
H -0.9642 -1.1184 1.8344
C -2.1136 -1.3333 -0.6056
H 3.5739 0.3131 1.4572
H -2.5737 -2.1052 0.0085
C -0.2361 -1.0567 1.0361
H 4.0249 -0.0267 -0.2155
C 0.2910 -1.0753 -1.3047
C 1.6272 -0.8226 -1.0038
C -1.1058 2.1465 1.4452
O -2.8337 -0.1309 -0.3305
N -1.2692 2.1487 2.5909
H -0.0340 1.5483 -0.2365
H -2.0590 1.3023 -2.3152
H -3.5936 2.2040 -0.6555
H -0.0202 -1.1688 -2.3377
Si -2.4230 1.3475 -0.8826
H 2.3489 -0.7295 -1.8051
H -2.2456 -1.6023 -1.6560